# Bonds broken and formed, computed (isolated molecules, 298.15 K, bond dissociation enthalpies in kJ/mol, ±1.8 kJ/mol)

CC(O)CF + O (water) → CO (methanol) + OCCF; broken C-C in CC(O)CF 367.1, O-H in O (water) 496.4; formed C-O in CO (methanol) 384.1, C-H in OCCF 399.0; ΔH 863.5 - 783.1 = 80.4 kJ/mol

C=NOC(=O)CBr + C (methane) → CC(=O)CBr + C=NO; broken C-O in C=NOC(=O)CBr 289.9, C-H in C (methane) 438.0; formed C-C in CC(=O)CBr 350.9, O-H in C=NO 350.8; ΔH 727.9 - 701.7 = 26.2 kJ/mol